Reaction enthalpies from bond strengths (computed, gas phase, 298.15 K, bond dissociation enthalpies in kJ/mol, ±2 kJ/mol)

SN1CCNCC1 + ClCl -> SN1CCNC(Cl)C1 + Cl: ΔH -154 kJ/mol
  broken: C-H in SN1CCNCC1 379, Cl-Cl in ClCl 242
  formed: C-Cl in SN1CCNC(Cl)C1 344, H-Cl in Cl 431

CC(=O)c1ccc([N+](=O)[O-])cc1 + OO -> CC(=O)O + O=[N+]([O-])c1ccc(O)cc1: ΔH -312 kJ/mol
  broken: C-C in CC(=O)c1ccc([N+](=O)[O-])cc1 407, O-O in OO 210
  formed: C-O in CC(=O)O 457, C-O in O=[N+]([O-])c1ccc(O)cc1 472

CSCOC=O + O -> O=COO + CSC: ΔH 251 kJ/mol
  broken: O-C in CSCOC=O 345, O-H in O 496
  formed: O-O in O=COO 199, C-H in CSC 391